A distorted molecule: calculated positions (Å) and forces (eV/Å, ±0.009); atoms in the order of the SMILES, hydrogens last

**COCN(C=O)Cc1ccc(F)cc1**

Energy above the relaxed shape: 1.40 eV

atom x y z Fx Fy Fz
C1 1.83 -1.23 0.92 0.01 0.04 -0.02
O2 2.14 0.15 0.89 0.01 -0.01 -0.02
C3 2.39 0.63 -0.40 0.02 0.03 0.05
N4 1.24 0.59 -1.26 -0.07 0.02 0.00
C5 1.18 -0.26 -2.32 0.01 -0.01 -0.01
O6 0.23 -0.37 -3.07 -0.01 0.00 0.00
C7 0.07 1.42 -0.95 0.10 0.05 0.37
C8 -0.95 0.71 -0.09 -1.11 -1.37 -4.48
C9 -1.09 0.73 1.20 8.07 7.09 4.79
C10 -1.85 0.18 2.09 -3.72 -2.91 1.60
C11 -2.77 -0.65 1.48 -0.73 -0.56 0.43
F12 -3.66 -1.31 2.24 -0.11 -0.09 -0.06
C13 -2.82 -0.82 0.11 0.02 -0.02 -0.09
C14 -1.90 -0.13 -0.68 -0.24 -0.30 -0.97
H15 1.71 -1.50 1.96 0.00 -0.01 0.01
H16 0.91 -1.44 0.38 -0.01 -0.01 0.00
H17 2.65 -1.82 0.48 0.00 -0.01 -0.01
H18 3.18 0.06 -0.89 0.00 -0.01 0.00
H19 2.71 1.66 -0.27 0.00 -0.03 0.00
H20 2.10 -0.84 -2.45 0.00 0.00 0.00
H21 -0.37 1.72 -1.89 -0.05 -0.05 0.05
H22 0.44 2.31 -0.43 -0.01 0.01 0.04
H23 -0.20 1.50 1.76 -2.37 -2.01 -1.50
H24 -1.86 0.29 3.17 0.29 0.23 -0.17
H25 -3.56 -1.47 -0.33 0.01 0.01 0.01
H26 -1.90 -0.25 -1.75 -0.09 -0.09 -0.05